Molecules relaxed and distorted, computed positions (Å). Atoms in the order of the SMILES, hydrogens last

# O=[N+]([O-])N[C@H]1CCC[C@@H]1C(F)(F)F

Relaxed:
22
positions
O 0.53 -1.90 -1.56
N -0.64 -1.69 -1.80
O -1.23 -1.97 -2.83
N -1.41 -1.15 -0.80
C -0.75 -0.36 0.24
C 0.12 -1.19 1.22
C 1.52 -0.56 1.16
C 1.25 0.90 0.80
C 0.15 0.78 -0.26
C -0.62 2.05 -0.50
F -1.21 2.50 0.62
F -1.60 1.86 -1.40
F 0.16 3.03 -0.96
H -2.23 -0.74 -1.23
H -1.59 0.06 0.79
H 0.12 -2.24 0.96
H -0.29 -1.09 2.22
H 2.09 -1.03 0.36
H 2.07 -0.67 2.09
H 2.12 1.43 0.43
H 0.86 1.44 1.66
H 0.60 0.51 -1.22

0.60 eV higher:
22
positions
O 0.53 -1.90 -1.56
N -0.64 -1.69 -1.80
O -1.23 -1.97 -2.83
N -1.41 -1.15 -0.80
C -0.75 -0.36 0.24
C 0.12 -1.19 1.22
C 1.52 -0.56 1.16
C 1.25 0.90 0.80
C 0.21 0.75 -0.38
C -0.62 2.05 -0.50
F -1.21 2.50 0.62
F -1.60 1.86 -1.40
F 0.16 3.03 -0.96
H -2.23 -0.74 -1.23
H -1.59 0.06 0.79
H 0.12 -2.24 0.96
H -0.29 -1.09 2.22
H 2.09 -1.03 0.36
H 2.07 -0.67 2.09
H 2.12 1.43 0.43
H 0.86 1.44 1.66
H 0.60 0.51 -1.22

# CC(=O)[C@H](Br)Cc1ccc(C(F)(F)F)cc1

1.58 eV higher:
26
positions
C 2.42 1.95 -1.82
C 0.94 1.72 -1.90
O 0.13 2.45 -1.59
C 0.49 0.34 -2.36
Br 0.51 0.31 -4.34
C -0.88 -0.16 -1.92
C -0.80 -0.43 -0.44
C -0.38 -1.62 0.06
C -0.33 -1.92 1.33
C -0.71 -0.92 2.28
C -0.61 -1.22 3.74
F -0.97 -2.43 4.13
F -1.33 -0.27 4.48
F 0.70 -0.95 4.29
C -1.21 0.32 1.84
C -1.32 0.47 0.43
H 2.85 1.40 -0.98
H 2.51 2.98 -1.70
H 2.84 1.61 -2.77
H 1.31 -0.45 -2.09
H -1.71 0.62 -2.11
H -1.13 -1.12 -2.51
H -0.08 -2.40 -0.60
H 0.04 -2.86 1.83
H -1.62 1.01 2.48
H -1.64 1.48 0.13

Relaxed:
26
positions
C 2.38 1.94 -1.89
C 0.91 1.66 -1.93
O 0.07 2.46 -1.61
C 0.50 0.26 -2.38
Br 0.55 0.32 -4.34
C -0.87 -0.17 -1.90
C -0.85 -0.42 -0.41
C -0.37 -1.64 0.08
C -0.31 -1.88 1.44
C -0.73 -0.90 2.33
C -0.62 -1.16 3.80
F -1.01 -2.40 4.12
F -1.37 -0.31 4.52
F 0.64 -1.03 4.23
C -1.21 0.32 1.86
C -1.26 0.55 0.49
H 2.81 1.39 -1.05
H 2.55 3.00 -1.75
H 2.87 1.59 -2.80
H 1.27 -0.47 -2.12
H -1.59 0.62 -2.14
H -1.17 -1.07 -2.43
H -0.06 -2.41 -0.62
H 0.05 -2.83 1.81
H -1.54 1.07 2.56
H -1.62 1.50 0.12

# CC(=O)CC(=O)NCc1cccs1

Relaxed:
24
positions
C 3.76 -0.93 0.56
C 2.34 -0.74 1.02
O 1.99 0.27 1.60
C 1.40 -1.90 0.76
C -0.05 -1.59 0.42
O -0.66 -2.29 -0.37
N -0.60 -0.55 1.07
C -1.95 -0.12 0.74
C -2.01 0.81 -0.44
C -2.28 2.15 -0.41
C -2.23 2.75 -1.70
C -1.92 1.85 -2.68
S -1.69 0.27 -2.04
H 4.38 -0.12 0.92
H 4.14 -1.89 0.90
H 3.77 -0.94 -0.53
H 1.79 -2.53 -0.05
H 1.41 -2.51 1.66
H 0.03 0.09 1.53
H -2.36 0.40 1.61
H -2.54 -1.01 0.56
H -2.50 2.69 0.50
H -2.41 3.80 -1.90
H -1.82 2.02 -3.73

0.42 eV higher:
24
positions
C 3.76 -0.93 0.56
C 2.34 -0.74 1.02
O 1.99 0.27 1.60
C 1.40 -1.90 0.76
C -0.05 -1.59 0.42
O -0.72 -2.36 -0.45
N -0.60 -0.55 1.07
C -1.95 -0.12 0.74
C -2.01 0.81 -0.44
C -2.28 2.15 -0.41
C -2.23 2.75 -1.70
C -1.92 1.85 -2.68
S -1.69 0.27 -2.04
H 4.38 -0.12 0.92
H 4.14 -1.89 0.90
H 3.77 -0.94 -0.53
H 1.79 -2.53 -0.05
H 1.41 -2.51 1.66
H 0.03 0.09 1.53
H -2.36 0.40 1.61
H -2.54 -1.01 0.56
H -2.50 2.69 0.50
H -2.41 3.80 -1.90
H -1.82 2.02 -3.73

# C=C[C@H](CN)Cc1ccc(C)cc1

Relaxed:
30
positions
C 3.01 -2.79 1.31
C 2.75 -1.50 1.11
C 1.54 -0.96 0.40
C 1.94 -0.31 -0.91
N 2.49 -1.31 -1.83
C 0.79 0.03 1.31
C -0.50 0.52 0.71
C -1.59 -0.34 0.57
C -2.77 0.10 -0.01
C -2.91 1.41 -0.46
C -4.21 1.89 -1.05
C -1.82 2.27 -0.32
C -0.64 1.83 0.26
H 2.33 -3.55 0.96
H 3.90 -3.11 1.83
H 3.45 -0.75 1.47
H 0.88 -1.80 0.16
H 2.64 0.52 -0.69
H 1.06 0.13 -1.38
H 2.75 -0.88 -2.70
H 3.32 -1.72 -1.43
H 1.45 0.88 1.52
H 0.59 -0.46 2.26
H -1.51 -1.36 0.91
H -3.60 -0.59 -0.11
H -4.88 2.25 -0.28
H -4.71 1.09 -1.59
H -4.04 2.71 -1.75
H -1.91 3.29 -0.66
H 0.20 2.52 0.36

9.54 eV higher:
30
positions
C 3.10 -2.76 1.28
C 2.82 -1.41 1.04
C 1.58 -0.83 0.52
C 1.98 -0.28 -1.02
N 2.56 -1.27 -1.74
C 0.84 -0.10 1.35
C -0.54 0.50 0.76
C -1.53 -0.30 0.53
C -2.79 -0.01 0.09
C -2.82 1.21 -0.37
C -4.04 1.94 -1.18
C -1.91 2.29 -0.34
C -0.45 1.95 0.38
H 2.33 -3.58 0.98
H 3.85 -3.12 1.78
H 3.38 -0.77 1.51
H 0.93 -1.75 0.08
H 2.56 0.54 -0.72
H 1.07 0.14 -1.38
H 2.79 -0.95 -2.68
H 3.30 -1.67 -1.45
H 1.50 0.94 1.55
H 0.66 -0.47 2.32
H -1.50 -1.44 0.92
H -3.61 -0.58 -0.05
H -4.74 2.21 -0.18
H -4.78 1.04 -1.61
H -4.08 2.78 -1.78
H -1.90 3.21 -0.55
H 0.21 2.54 0.33